## Vibrations (computed, gas phase, harmonic)

### CC(C)(C)[C@](N)(O)CCl, C6H14ClNO

Frequencies (harmonic, cm-1): 76, 108, 174, 229, 257, 262, 281, 297, 322, 351, 359, 377, 388, 400, 423, 506, 509, 557, 727, 774, 845, 865, 913, 954, 958, 964, 972, 1032, 1046, 1098, 1151, 1238, 1255, 1261, 1278, 1296, 1316, 1396, 1402, 1415, 1433, 1475, 1492, 1499, 1504, 1513, 1518, 1534, 1667, 3034, 3038, 3042, 3102, 3105, 3111, 3125, 3126, 3129, 3142, 3199, 3507, 3594, 3791
Zero-point energy: 530.6 kJ/mol
Entropy at 298.15 K (vibrations below 60 cm^-1 counted as 60): 417.5 J/(mol K)
Rotational constants (GHz): 2.312, 0.863, 0.847

### CC(C)(C)[C@](N)(O)CF, C6H14FNO

Frequencies (harmonic, cm-1): 74, 121, 198, 228, 261, 267, 291, 312, 335, 350, 357, 373, 394, 403, 431, 510, 512, 573, 762, 843, 874, 946, 955, 958, 965, 970, 1042, 1046, 1058, 1124, 1191, 1244, 1260, 1280, 1296, 1319, 1376, 1398, 1402, 1430, 1454, 1490, 1498, 1503, 1507, 1514, 1518, 1535, 1668, 3033, 3037, 3042, 3098, 3101, 3109, 3112, 3125, 3129, 3141, 3171, 3510, 3596, 3815
Zero-point energy: 534.9 kJ/mol
Entropy at 298.15 K (vibrations below 60 cm^-1 counted as 60): 409.2 J/(mol K)
Rotational constants (GHz): 2.338, 1.198, 1.173